## Isomers (computed, isolated molecules, 298.15 K, ±1.1 kJ/mol)

### C14H26N2O2S

isomer: enthalpy above the lowest of these (kJ/mol)
CS(=O)(=O)[C@@H]1CCC[C@@H]2N[C@@H]3CCC[C@@H]3C[C@H]2NC1: 0
CS(=O)(=O)[C@@H]1CCC[C@@H]2N[C@@H]3CCC[C@H]3C[C@@H]2NC1: 11
CS(=O)(=O)[C@@H]1CCC[C@@H]2N[C@@H]3CCC[C@@H]3C[C@@H]2NC1: 9
CS(=O)(=O)[C@@H]1CCC[C@@H]2N[C@@H]3CCC[C@H]3C[C@H]2NC1: 2

### C11H10ClFO

C=C(F)CO/C=C\c1ccc(Cl)cc1: 0
C=C(F)CO/C=C/c1ccc(Cl)cc1: 2